**Bond dissociation enthalpy by substituent, computed (isolated molecules, 298.15 K, from a machine-learned potential, ±0.019 eV)**

substituent,molecule,product,bond dissociation enthalpy (eV)
4-methylphenyl,Cc1ccc(CC(=O)C(=O)CCl)cc1,[CH2]c1ccc(C)cc1 + O=[C]C(=O)CCl,3.062
4-pyridyl,O=C(CCl)C(=O)Cc1ccncc1,O=[C]C(=O)CCl + [CH2]c1ccncc1,3.063
cyano,N#CCC(=O)C(=O)CCl,[CH2]C#N + O=[C]C(=O)CCl,3.083
acetyl,CC(=O)CC(=O)C(=O)CCl,[CH2]C(C)=O + O=[C]C(=O)CCl,3.326
difluoromethyl,O=C(CCl)C(=O)CC(F)F,O=[C]C(=O)CCl + [CH2]C(F)F,3.561
H,CC(=O)C(=O)CCl,[CH3] + O=[C]C(=O)CCl,3.617